Computed proton affinities of Cc1cc(S)oc1O (isolated molecules, 298.15 K, ±0.5 kcal/mol)

{"ion_formed": "Cc1cc([SH2+])oc1O", "atom": "S", "proton_affinity_kcal_per_mol": 187.2}
{"ion_formed": "Cc1cc(S)oc1[OH2+]", "atom": "O", "proton_affinity_kcal_per_mol": 169.1}